Conformers, calculated (gas phase, atoms numbered as in the SMILES, hydrogens last, machine-learned potential, ±0.004 eV)

C=CC1(OC(=O)O/N=C\[C@H]2CCCC[C@H]2F)CCCC1:

conformer: shape | energy above the lowest (eV)
1: C1-C2-C3-O4 -5°; C2-C3-O4-C5 176°; C3-O4-C5-O6 -1°; O4-C5-O7-N8 179°; C5-O7-N8-C9 177°; C9 on C10 equatorial; F16 on C15 axial | 0.000
2: C1-C2-C3-O4 125°; C2-C3-O4-C5 -67°; C3-O4-C5-O6 -3°; O4-C5-O7-N8 175°; C5-O7-N8-C9 178°; C9 on C10 equatorial; F16 on C15 axial | 0.017
3: C1-C2-C3-O4 4°; C2-C3-O4-C5 -175°; C3-O4-C5-O6 0°; O4-C5-O7-N8 180°; C5-O7-N8-C9 178°; C9 on C10 equatorial; F16 on C15 axial | 0.023
4: C1-C2-C3-O4 -15°; C2-C3-O4-C5 -71°; C3-O4-C5-O6 -3°; O4-C5-O7-N8 178°; C5-O7-N8-C9 -180°; C9 on C10 equatorial; F16 on C15 axial | 0.039
5: C1-C2-C3-O4 -1°; C2-C3-O4-C5 -180°; C3-O4-C5-O6 -2°; O4-C5-O7-N8 3°; C5-O7-N8-C9 -172°; C9 on C10 equatorial; F16 on C15 axial | 0.094

C=CC1(OC(=O)O/N=C\[C@H]2CCCC[C@@H]2F)CCCC1:

1: C1-C2-C3-O4 -129°; C2-C3-O4-C5 67°; C3-O4-C5-O6 0°; O4-C5-O7-N8 178°; C5-O7-N8-C9 177°; C9 on C10 axial; F16 on C15 axial | 0.000
2: C1-C2-C3-O4 -120°; C2-C3-O4-C5 -65°; C3-O4-C5-O6 -1°; O4-C5-O7-N8 179°; C5-O7-N8-C9 179°; C9 on C10 equatorial; F16 on C15 equatorial | 0.027
3: C1-C2-C3-O4 -128°; C2-C3-O4-C5 67°; C3-O4-C5-O6 1°; O4-C5-O7-N8 -180°; C5-O7-N8-C9 178° | 0.246
4: C1-C2-C3-O4 -140°; C2-C3-O4-C5 69°; C3-O4-C5-O6 2°; O4-C5-O7-N8 -179°; C5-O7-N8-C9 176° | 0.254

C=C[C@]1(OC(F)(F)F)C[C@H]2[C@H]3CCOCC[C@]23C1:

1: C1-C2-C3-O4 137°; C2-C3-O4-C5 -54°; C3-O4-C5-F6 -45° | 0.000
2: C1-C2-C3-O4 -143°; C2-C3-O4-C5 77°; C3-O4-C5-F6 -43° | 0.031
3: C1-C2-C3-O4 -136°; C2-C3-O4-C5 54°; C3-O4-C5-F6 -77° | 0.032
4: C1-C2-C3-O4 -4°; C2-C3-O4-C5 151°; C3-O4-C5-F6 171° | 0.045
5: C1-C2-C3-O4 -144°; C2-C3-O4-C5 80°; C3-O4-C5-F6 -39° | 0.064

C=C[C@]1(OC(F)(F)F)C[C@H]2CCN[C@@](OC)(SC)[C@H]2[C@@H]1OC:

1: C1-C2-C3-O4 0°; C2-C3-O4-C5 -92°; C3-O4-C5-F6 41°; N13-C14-O15-C16 -173°; N13-C14-S17-C18 -64° | 0.000
2: C1-C2-C3-O4 -128°; C2-C3-O4-C5 33°; C3-O4-C5-F6 46°; N13-C14-O15-C16 55°; N13-C14-S17-C18 -178°; C9 on C10 equatorial; O15 on C14 axial; S17 on C14 equatorial; C20 on C19 axial | 0.008
3: C1-C2-C3-O4 4°; C2-C3-O4-C5 -89°; C3-O4-C5-F6 158°; N13-C14-O15-C16 -175°; N13-C14-S17-C18 50°; C9 on C10 equatorial; O15 on C14 axial; S17 on C14 equatorial; C20 on C19 axial | 0.051
4: C1-C2-C3-O4 104°; C2-C3-O4-C5 41°; C3-O4-C5-F6 163°; N13-C14-O15-C16 46°; N13-C14-S17-C18 -159° | 0.128
5: C1-C2-C3-O4 0°; C2-C3-O4-C5 -88°; C3-O4-C5-F6 159°; N13-C14-O15-C16 175°; N13-C14-S17-C18 -58° | 0.131

C=C[C@]1(OC(F)(F)F)C[C@H]2CCN[C@@](OC)(SC)[C@@H]2[C@H]1OC:

1: C1-C2-C3-O4 3°; C2-C3-O4-C5 -154°; C3-O4-C5-F6 79°; N13-C14-O15-C16 52°; N13-C14-S17-C18 -163°; C9 on C10 equatorial; O15 on C14 axial; S17 on C14 equatorial; C20 on C19 equatorial | 0.000
2: C1-C2-C3-O4 134°; C2-C3-O4-C5 -54°; C3-O4-C5-F6 -45°; N13-C14-O15-C16 52°; N13-C14-S17-C18 -163°; C9 on C10 equatorial; O15 on C14 axial; S17 on C14 equatorial; C20 on C19 equatorial | 0.099
3: C1-C2-C3-O4 3°; C2-C3-O4-C5 -155°; C3-O4-C5-F6 80°; N13-C14-O15-C16 53°; N13-C14-S17-C18 -164°; C9 on C10 equatorial; O15 on C14 axial; S17 on C14 equatorial; C20 on C19 equatorial | 0.101
4: C1-C2-C3-O4 1°; C2-C3-O4-C5 -97°; C3-O4-C5-F6 42°; N13-C14-O15-C16 58°; N13-C14-S17-C18 73°; C9 on C10 equatorial; O15 on C14 axial; S17 on C14 equatorial; C20 on C19 equatorial | 0.127
5: C1-C2-C3-O4 -4°; C2-C3-O4-C5 -91°; C3-O4-C5-F6 35°; N13-C14-O15-C16 65°; N13-C14-S17-C18 -31°; C9 on C10 equatorial; O15 on C14 axial; S17 on C14 equatorial; C20 on C19 equatorial | 0.149

C=C[C@]1(OC(F)(F)F)C[C@@H]2CCN[C@](OC)(SC)[C@H]2[C@@H]1OC:

1: C1-C2-C3-O4 -4°; C2-C3-O4-C5 -87°; C3-O4-C5-F6 41°; N13-C14-O15-C16 -57°; N13-C14-S17-C18 -73°; C9 on C10 equatorial; O15 on C14 axial; S17 on C14 equatorial; C20 on C19 equatorial | 0.000
2: C1-C2-C3-O4 149°; C2-C3-O4-C5 -79°; C3-O4-C5-F6 152°; N13-C14-O15-C16 -64°; N13-C14-S17-C18 31°; C9 on C10 equatorial; O15 on C14 axial; S17 on C14 equatorial; C20 on C19 equatorial | 0.049
3: C1-C2-C3-O4 102°; C2-C3-O4-C5 78°; C3-O4-C5-F6 88°; N13-C14-O15-C16 -66°; N13-C14-S17-C18 43°; C9 on C10 equatorial; O15 on C14 axial; S17 on C14 equatorial; C20 on C19 equatorial | 0.070
4: C1-C2-C3-O4 0°; C2-C3-O4-C5 -90°; C3-O4-C5-F6 -79°; N13-C14-O15-C16 -47°; N13-C14-S17-C18 168° | 0.084
5: C1-C2-C3-O4 -133°; C2-C3-O4-C5 -147°; C3-O4-C5-F6 81°; N13-C14-O15-C16 -53°; N13-C14-S17-C18 -68°; C9 on C10 equatorial; O15 on C14 axial; S17 on C14 equatorial; C20 on C19 equatorial | 0.095